**Torsional profiles of C/C(O)=N/O (computed, gas phase, the rest relaxed at each angle, atoms numbered as in the SMILES, hydrogens last, ±0.004 eV)**

C1-C2-O3-H9 angle (degrees): relative energy (eV)
-120: 0.332
-60: 0.442
0: 0.307
60: 0.442
120: 0.332
180: 0.000